Computed reaction energies (gas phase, 298.15 K, ±3 kJ/mol)

reaction: ΔH (kJ/mol)
- COC1CCCC(S)C1 + chlorine, ClCl = COC1CCC(Cl)C(S)C1 + hydrogen chloride, Cl: -134
- COC1CCCC(S)C1 + chlorine, ClCl = SC1CCCC(OCCl)C1 + hydrogen chloride, Cl: -136
- COOC1CCCCC1 + hydrogen, [H][H] = methanol, CO + cyclohexanol, OC1CCCCC1: -282
- COOC1CCCCC1 + chlorine, ClCl = COOC1CCCCC1Cl + hydrogen chloride, Cl: -131
- COOC1CCCCC1 + chlorine, ClCl = COOC1CCCC(Cl)C1 + hydrogen chloride, Cl: -134
- CSC1CCCC(C)C1 + chlorine, ClCl = CSC1CC(C)CCC1Cl + hydrogen chloride, Cl: -127
- CSC1CCCC(C)C1 + chlorine, ClCl = CSC1CCCC(C)C1Cl + hydrogen chloride, Cl: -130
- CSC1CCCC(C)C1 + hydrogen peroxide, OO = CC1CCCC(S(C)=O)C1 + water, O: -220
- FC1CCCC(S)C1 + chlorine, ClCl = FC1CC(S)CC(Cl)C1 + hydrogen chloride, Cl: -130
- FC1CCCC(S)C1 + chlorine, ClCl = FC1CCC(Cl)C(S)C1 + hydrogen chloride, Cl: -127
- N#CC1CCCC(F)C1 + water, O = NC(=O)C1CCCC(F)C1: -73
- N#CC1CCCC(F)C1 + methane, C = hydrogen cyanide, C#N + CC1CCCC(F)C1: 38
- N#CC1CCCC(F)C1 + chlorine, ClCl = N#CC1CC(F)CC(Cl)C1 + hydrogen chloride, Cl: -122
- N#CC1CCCC(F)C1 + chlorine, ClCl = N#CC1CC(F)CCC1Cl + hydrogen chloride, Cl: -124
- N#CC1CCCC(S)C1 + methane, C = hydrogen cyanide, C#N + CC1CCCC(S)C1: 37
- N#CC1CCCC(S)C1 + water, O = NC(=O)C1CCCC(S)C1: -71
- N#CC1CCCC(S)C1 + chlorine, ClCl = N#CC1CCC(Cl)C(S)C1 + hydrogen chloride, Cl: -128
- N#CC1CCCC(S)C1 + chlorine, ClCl = N#CC1CC(S)CC(Cl)C1 + hydrogen chloride, Cl: -126
- NC1CCCC(Br)C1 + ammonia, N = NC1CCCC(N)C1 + hydrogen bromide, Br: 23
- NC1CCCC(Br)C1 + chlorine, ClCl = NC1CC(Cl)CC(Br)C1 + hydrogen chloride, Cl: -131
- NC1CCCC(Br)C1 + chlorine, ClCl = NC1CCC(Cl)C(Br)C1 + hydrogen chloride, Cl: -128
- NC1CCCC(Br)C1 = NC1CC=CCC1 + hydrogen bromide, Br: 76
- NC1CCCC(Br)C1 = NC1C=CCCC1 + hydrogen bromide, Br: 80
- NC1CCCC(Br)C1 + hydrogen chloride, Cl = NC1CCCC(Cl)C1 + hydrogen bromide, Br: 8
- NC1CCCC(C=O)C1 + methane, C = formaldehyde, C=O + CC1CCCC(N)C1: 42
- NC1CCCC(C=O)C1 + hydroxylamine, NO = NC1CCCC(C=NO)C1 + water, O: -55
- NC1CCCC(C=O)C1 + methylamine, CN = CN=CC1CCCC(N)C1 + water, O: -20
- NC1CCCC(C=O)C1 + hydrogen peroxide, OO = NC1CCCC(C(=O)O)C1 + water, O: -371
- NC1CCCC(C=O)C1 + chlorine, ClCl = NC1CCC(Cl)C(C=O)C1 + hydrogen chloride, Cl: -133
- NC1CCCC(C=O)C1 + methanol, CO = COC(O)C1CCCC(N)C1: -50
- NC1CCCC(C=O)C1 + chlorine, ClCl = NC1CC(Cl)CC(C=O)C1 + hydrogen chloride, Cl: -133
- NC1CCCC(C=O)C1 + water, O = NC1CCCC(C(O)O)C1: -30
- NC1CCCC(CO)C1 + chlorine, ClCl = NC1CCCC(Cl)(CO)C1 + hydrogen chloride, Cl: -146
- NC1CCCC(CO)C1 + methane, C = CC1CCCC(N)C1 + methanol, CO: 23
- NC1CCCC(CO)C1 = NC1CCCC(C=O)C1 + hydrogen, [H][H]: 71
- NC1CCCC(CO)C1 = C=C1CCCC(N)C1 + water, O: 28
- NC1CCCC(CO)C1 + chlorine, ClCl = NC1CC(Cl)CC(CO)C1 + hydrogen chloride, Cl: -133
- NC1CCCC(Cl)C1 = NC1C=CCCC1 + hydrogen chloride, Cl: 72
- NC1CCCC(Cl)C1 + chlorine, ClCl = NC1CC(Cl)CC(Cl)C1 + hydrogen chloride, Cl: -131
- NC1CCCC(Cl)C1 = NC1CC=CCC1 + hydrogen chloride, Cl: 68
- NC1CCCC(Cl)C1 + water, O = NC1CCCC(O)C1 + hydrogen chloride, Cl: 17
- NC1CCCC(Cl)C1 + chlorine, ClCl = NC1CC(Cl)CCC1Cl + hydrogen chloride, Cl: -135
- NC1CCCC(N)C1 + chlorine, ClCl = NC1CCCC(N)(Cl)C1 + hydrogen chloride, Cl: -158
- NC1CCCC(N)C1 + chlorine, ClCl = NC1CC(N)CC(Cl)C1 + hydrogen chloride, Cl: -132
- NC1CCCC(S)C1 + chlorine, ClCl = NC1(Cl)CCCC(S)C1 + hydrogen chloride, Cl: -157
- NC1CCCC(S)C1 + chlorine, ClCl = NC1CC(S)CCC1Cl + hydrogen chloride, Cl: -136